Calculated reaction energies (isolated molecules, 298.15 K, machine-learned potential, ±0.02 eV)

reaction: ΔH (eV)
- CC(=O)C(O)CCCl + Cl (hydrogen chloride) = CCC(O)C(C)=O + ClCl (chlorine): 1.253
- CCC(O)C(C)(O)OC = CCC(O)C(C)=O + CO (methanol): 0.276